Vibrations (computed, gas phase, harmonic)

NC[C@H]1C[C@H]1/C=C/Br, C6H10BrN

Harmonic vibrations (cm^-1): 47, 112, 125, 139, 222, 279, 287, 321, 394, 456, 548, 734, 765, 800, 850, 855, 880, 962, 966, 979, 1023, 1065, 1083, 1133, 1166, 1174, 1207, 1231, 1250, 1310, 1315, 1378, 1406, 1455, 1502, 1524, 1658, 1667, 2985, 3070, 3141, 3164, 3172, 3177, 3216, 3235, 3498, 3588
Zero-point energy: 4.123 eV
Entropy at 298.15 K (vibrations below 60 cm^-1 counted as 60): 402.6 J/(mol K)
Rotational constants (GHz): 2.801, 0.525, 0.465

NC[C@H]1C[C@@H]1/C=C\Br, C6H10BrN

Harmonic vibrations (cm^-1): 25, 96, 118, 155, 207, 279, 313, 374, 474, 489, 542, 670, 710, 797, 845, 874, 897, 938, 964, 980, 1031, 1067, 1097, 1118, 1139, 1180, 1209, 1222, 1261, 1295, 1320, 1366, 1406, 1460, 1504, 1517, 1656, 1676, 2970, 3066, 3142, 3143, 3166, 3176, 3234, 3237, 3500, 3590
Zero-point energy: 4.122 eV
Entropy at 298.15 K (vibrations below 60 cm^-1 counted as 60): 400.8 J/(mol K)
Rotational constants (GHz): 2.405, 0.612, 0.533